**Reaction enthalpies from bond strengths (computed, gas phase, 298.15 K, bond dissociation enthalpies in kJ/mol, machine-learned potential, ±2 kJ/mol)**

CC(C#N)CCCO + hydrogen peroxide, OO → water, O + CC(C#N)CC(O)CO
Broken: H-C in CC(C#N)CCCO 416.5, O-O in hydrogen peroxide, OO 209.5
Formed: H-O in water, O 496.4, C-O in CC(C#N)CC(O)CO 408.4
ΔH = 626.0 - 904.8 = -278.8 kJ/mol

CC(C#N)CCCc1ccccc1 + methane, C → CC(C)C#N + CCCc1ccccc1
Broken: C-C in CC(C#N)CCCc1ccccc1 343.2, C-H in methane, C 438.0
Formed: C-C in CC(C)C#N 342.1, C-H in CCCc1ccccc1 424.5
ΔH = 781.2 - 766.6 = 14.6 kJ/mol

CC(C#N)CCS + hydrogen sulfide, S → CC(C#N)CS + methanethiol, CS
Broken: C-C in CC(C#N)CCS 357.0, S-H in hydrogen sulfide, S 380.5
Formed: C-S in CC(C#N)CS 317.7, C-H in methanethiol, CS 396.7
ΔH = 737.5 - 714.4 = 23.1 kJ/mol

CC(C)C(C)CCBr + hydrogen bromide, Br → bromomethane, CBr + CC(C)CCCBr
Broken: C-C in CC(C)C(C)CCBr 364.8, Br-H in hydrogen bromide, Br 364.7
Formed: C-Br in bromomethane, CBr 293.5, C-H in CC(C)CCCBr 414.5
ΔH = 729.5 - 708.0 = 21.5 kJ/mol

CC(C)C(C)CCC#N + ammonia, N → CC(C)N + CCCCC#N
Broken: C-C in CC(C)C(C)CCC#N 355.1, N-H in ammonia, N 448.6
Formed: C-N in CC(C)N 359.6, C-H in CCCCC#N 414.7
ΔH = 803.7 - 774.3 = 29.4 kJ/mol

CC(C)C(C)CCC(=O)O + ammonia, N → NCCC(=O)O + CCC(C)C
Broken: C-C in CC(C)C(C)CCC(=O)O 361.9, N-H in ammonia, N 448.6
Formed: C-N in NCCC(=O)O 364.0, C-H in CCC(C)C 413.2
ΔH = 810.5 - 777.2 = 33.3 kJ/mol